Calculated electron affinities of radicals (gas phase, 298.15 K, ±0.02 eV)

{"radical": "[CH2]C(=O)NC=CC(O)SC", "anion": "[CH2-]C(=O)NC=CC(O)SC", "electron_affinity_ev": 2.088}
{"radical": "CSC(O)C=C[N]C(C)=O", "anion": "CSC(O)C=C[N-]C(C)=O", "electron_affinity_ev": 2.741}
{"radical": "CSC=CC([O])c1ccc(C(F)(F)F)cc1", "anion": "CSC=CC([O-])c1ccc(C(F)(F)F)cc1", "electron_affinity_ev": 2.821}
{"radical": "CSC([O])C=CNC(C)=O", "anion": "CSC([O-])C=CNC(C)=O", "electron_affinity_ev": 3.167}